## Computed enthalpies of homolysis (gas phase, 298.15 K, from a machine-learned potential, ±2 kJ/mol)

### CC(=O)C1=CCCC1C(N)=O

| bond | radicals formed | enthalpy of homolysis (kJ/mol) |
| --- | --- | --- |
| C-C | methyl radical, [CH3] + NC(=O)C1CCC=C1[C]=O | 362.3 |
| C-C | acetyl radical, C[C]=O + NC(=O)C1[C]=CCC1 | 437.9 |
| C-C | CC(=O)C1=CCC[CH]1 + N[C]=O | 325.1 |
| C-N | CC(=O)C1=CCCC1[C]=O + amino radical, [NH2] | 429.4 |
| C-H | [CH2]C(=O)C1=CCCC1C(N)=O + hydrogen atom, [H] | 404.2 |
| C-H | CC(=O)C1=[C]CCC1C(N)=O + hydrogen atom, [H] | 473.2 |
| C-H | CC(=O)C1=C[CH]CC1C(N)=O + hydrogen atom, [H] | 336.5 |
| C-H | CC(=O)C1=CC[CH]C1C(N)=O + hydrogen atom, [H] | 415.7 |
| C-H | CC(=O)C1=CCC[C]1C(N)=O + hydrogen atom, [H] | 360.5 |
| N-H | CC(=O)C1=CCCC1C([NH])=O + hydrogen atom, [H] | 478.4 |

### C=C(C)C(O)C=COc1ccccc1

| bond | radicals formed | enthalpy of homolysis (kJ/mol) |
| --- | --- | --- |
| C-C | C=[C]C(O)C=COc1ccccc1 + methyl radical, [CH3] | 422.8 |
| C-C | C=[C]C + O[CH]C=COc1ccccc1 | 322.9 |
| C-O | C=C(C)[CH]C=COc1ccccc1 + hydroxyl radical, [OH] | 296.8 |
| C-C | C=C(C)[CH]O + [CH]=COc1ccccc1 | 362.7 |
| C-O | [CH]=CC(O)C(=C)C + phenoxy radical, [O]c1ccccc1 | 336.0 |
| C-O | C=C(C)C(O)C=C[O] + phenyl radical, [c]1ccccc1 | 321.9 |
| C-H | [CH]=C(C)C(O)C=COc1ccccc1 + hydrogen atom, [H] | 468.1 |
| C-H | [CH2]C(=C)C(O)C=COc1ccccc1 + hydrogen atom, [H] | 373.5 |
| C-H | C=C(C)[C](O)C=COc1ccccc1 + hydrogen atom, [H] | 301.7 |
| O-H | C=C(C)C([O])C=COc1ccccc1 + hydrogen atom, [H] | 447.6 |
| C-H | C=C(C)C(O)[C]=COc1ccccc1 + hydrogen atom, [H] | 475.3 |
| C-H | C=C(C)C(O)C=[C]Oc1ccccc1 + hydrogen atom, [H] | 455.6 |
| C-H | C=C(C)C(O)C=COc1[c]cccc1 + hydrogen atom, [H] | 474.4 |
| C-H | C=C(C)C(O)C=COc1c[c]ccc1 + hydrogen atom, [H] | 471.3 |
| C-H | C=C(C)C(O)C=COc1cc[c]cc1 + hydrogen atom, [H] | 475.5 |

### COC(=O)OC[N+](=O)[O-]

| bond | radicals formed | enthalpy of homolysis (kJ/mol) |
| --- | --- | --- |
| C-O | methyl radical, [CH3] + [O]C(=O)OC[N+](=O)[O-] | 381.6 |
| C-O | methoxy radical, C[O] + O=[C]OC[N+](=O)[O-] | 443.1 |
| C-O | CO[C]=O + [O]C[N+](=O)[O-] | 423.2 |
| C-O | COC([O])=O + [CH2][N+](=O)[O-] | 366.6 |
| C-H | [CH2]OC(=O)OC[N+](=O)[O-] + hydrogen atom, [H] | 421.6 |
| C-H | COC(=O)O[CH][N+](=O)[O-] + hydrogen atom, [H] | 419.5 |
| C-N | [CH2]OC(=O)OC + O=[N+][O-] | 246.6 |

### CC#CCC=C=CCl

| bond | radicals formed | enthalpy of homolysis (kJ/mol) |
| --- | --- | --- |
| C-C | methyl radical, [CH3] + [C]#CCC=C=CCl | 526.5 |
| C-C | [C]#CC + [CH2]C=C=CCl | 458.4 |
| C-C | [CH2]C#CC + [CH]=C=CCl | 275.0 |
| C-Cl | [CH]=C=CCC#CC + chlorine atom, [Cl] | 297.8 |
| C-H | [CH2]C#CCC=C=CCl + hydrogen atom, [H] | 381.2 |
| C-H | CC#C[CH]C=C=CCl + hydrogen atom, [H] | 327.4 |
| C-H | CC#CC[C]=C=CCl + hydrogen atom, [H] | 368.2 |
| C-H | CC#CCC=C=[C]Cl + hydrogen atom, [H] | 395.4 |

### NCC1=CC1C(F)(F)F

| bond | radicals formed | enthalpy of homolysis (kJ/mol) |
| --- | --- | --- |
| C-N | amino radical, [NH2] + [CH2]C1=CC1C(F)(F)F | 301.1 |
| C-C | [CH2]N + FC(F)(F)C1[C]=C1 | 410.9 |
| C-C | NCC1=C[CH]1 + F[C](F)F | 427.0 |
| C-F | NCC1=CC1[C](F)F + fluorine atom, [F] | 529.6 |
| N-H | [NH]CC1=CC1C(F)(F)F + hydrogen atom, [H] | 424.9 |
| C-H | N[CH]C1=CC1C(F)(F)F + hydrogen atom, [H] | 321.6 |
| C-H | NCC1=[C]C1C(F)(F)F + hydrogen atom, [H] | 466.2 |
| C-H | NCC1=C[C]1C(F)(F)F + hydrogen atom, [H] | 424.1 |

### CC(C(=O)O)C1CC1

| bond | radicals formed | enthalpy of homolysis (kJ/mol) |
| --- | --- | --- |
| C-C | methyl radical, [CH3] + O=C(O)[CH]C1CC1 | 331.6 |
| C-C | C[CH]C1CC1 + O=[C]O | 373.1 |
| C-O | CC([C]=O)C1CC1 + hydroxyl radical, [OH] | 455.3 |
| C-C | C[CH]C(=O)O + [CH]1CC1 | 379.6 |
| C-H | [CH2]C(C(=O)O)C1CC1 + hydrogen atom, [H] | 428.8 |
| C-H | C[C](C(=O)O)C1CC1 + hydrogen atom, [H] | 366.0 |
| O-H | CC(C([O])=O)C1CC1 + hydrogen atom, [H] | 456.3 |
| C-H | CC([C]1CC1)C(=O)O + hydrogen atom, [H] | 445.9 |
| C-H | CC(C(=O)O)C1[CH]C1 + hydrogen atom, [H] | 454.9 |

### C=Cc1ccccc1OC

| bond | radicals formed | enthalpy of homolysis (kJ/mol) |
| --- | --- | --- |
| C-C | vinyl radical, [CH]=C + COc1[c]cccc1 | 481.5 |
| C-O | C=Cc1[c]cccc1 + methoxy radical, C[O] | 420.9 |
| C-O | C=Cc1ccccc1[O] + methyl radical, [CH3] | 259.3 |
| C-H | [CH]=Cc1ccccc1OC + hydrogen atom, [H] | 463.5 |
| C-H | C=[C]c1ccccc1OC + hydrogen atom, [H] | 429.8 |
| C-H | C=Cc1[c]cccc1OC + hydrogen atom, [H] | 468.8 |
| C-H | C=Cc1c[c]ccc1OC + hydrogen atom, [H] | 474.8 |
| C-H | C=Cc1cc[c]cc1OC + hydrogen atom, [H] | 471.2 |
| C-H | C=Cc1ccc[c]c1OC + hydrogen atom, [H] | 470.0 |
| C-H | [CH2]Oc1ccccc1C=C + hydrogen atom, [H] | 408.3 |

### [SiH3]CC=CC1CC1

| bond | radicals formed | enthalpy of homolysis (kJ/mol) |
| --- | --- | --- |
| C-Si | [SiH3] + [CH2]C=CC1CC1 | 295.7 |
| C-C | [CH2][SiH3] + [CH]=CC1CC1 | 413.8 |
| C-C | [CH]=CC[SiH3] + [CH]1CC1 | 463.4 |
| Si-H | [SiH2]CC=CC1CC1 + hydrogen atom, [H] | 387.5 |
| C-H | [SiH3][CH]C=CC1CC1 + hydrogen atom, [H] | 351.1 |
| C-H | [SiH3]C[C]=CC1CC1 + hydrogen atom, [H] | 453.7 |
| C-H | [SiH3]CC=[C]C1CC1 + hydrogen atom, [H] | 450.0 |
| C-H | [SiH3]CC=C[C]1CC1 + hydrogen atom, [H] | 393.5 |
| C-H | [SiH3]CC=CC1[CH]C1 + hydrogen atom, [H] | 456.7 |